# Bonds broken and formed (calculated, isolated molecules, 298.15 K, bond dissociation enthalpies in kJ/mol, ±2 kJ/mol)

CC(C)(C)c1cccc(C(=O)NCN)c1 + OO → NCNC(=O)c1cccc(O)c1 + CC(C)(C)O; broken C-C in CC(C)(C)c1cccc(C(=O)NCN)c1 414, O-O in OO 210; formed C-O in NCNC(=O)c1cccc(O)c1 469, C-O in CC(C)(C)O 402; ΔH 624 - 871 = -247 kJ/mol

CC(C)(C)C(C)(C)CC(F)(F)F + [H][H] → C + CC(CC(F)(F)F)C(C)(C)C; broken C-C in CC(C)(C)C(C)(C)CC(F)(F)F 342, H-H in [H][H] 435; formed C-H in C 438, C-H in CC(CC(F)(F)F)C(C)(C)C 403; ΔH 777 - 841 = -64 kJ/mol

CC(=O)NCNC(=O)C(N)[N+](=O)[O-] + [H][H] → NC(C(=O)NCNC=O)[N+](=O)[O-] + C; broken C-C in CC(=O)NCNC(=O)C(N)[N+](=O)[O-] 377, H-H in [H][H] 435; formed C-H in NC(C(=O)NCNC=O)[N+](=O)[O-] 397, C-H in C 438; ΔH 812 - 835 = -23 kJ/mol

CC(=O)c1ccnc(C(C)=O)n1 + N → CN + CC(=O)c1ccnc(C=O)n1; broken C-C in CC(=O)c1ccnc(C(C)=O)n1 364, N-H in N 449; formed C-N in CN 352, C-H in CC(=O)c1ccnc(C=O)n1 385; ΔH 813 - 737 = 76 kJ/mol